Computed conformers (isolated molecules, atoms numbered as in the SMILES, hydrogens last, ±0.1 kcal/mol)

**NC(=O)C/C=C/c1cccc(S)c1**

| conformer | shape | relative energy (kcal/mol) |
| --- | --- | --- |
| 1 | H14-N1-C2-O3 180°; N1-C2-C4-C5 31°; C2-C4-C5-C6 -111°; C5-C6-C7-C8 9°; C10-C11-S12-H23 -6° | 0.00 |
| 2 | H14-N1-C2-O3 -2°; N1-C2-C4-C5 27°; C2-C4-C5-C6 -111°; C5-C6-C7-C8 174°; C10-C11-S12-H23 -179° | 0.04 |
| 3 | H14-N1-C2-O3 0°; N1-C2-C4-C5 31°; C2-C4-C5-C6 -111°; C5-C6-C7-C8 -11°; C10-C11-S12-H23 171° | 0.06 |
| 4 | H14-N1-C2-O3 5°; N1-C2-C4-C5 132°; C2-C4-C5-C6 -128°; C5-C6-C7-C8 175°; C10-C11-S12-H23 173° | 0.80 |
| 5 | H14-N1-C2-O3 -174°; N1-C2-C4-C5 -127°; C2-C4-C5-C6 126°; C5-C6-C7-C8 11°; C10-C11-S12-H23 179° | 0.89 |

**NC(=O)C/C=C\c1cccc(S)c1**

| conformer | shape | relative energy (kcal/mol) |
| --- | --- | --- |
| 1 | H14-N1-C2-O3 179°; N1-C2-C4-C5 -85°; C2-C4-C5-C6 -104°; C5-C6-C7-C8 -141°; C10-C11-S12-H23 176° | 0.00 |
| 2 | H14-N1-C2-O3 -9°; N1-C2-C4-C5 128°; C2-C4-C5-C6 -112°; C5-C6-C7-C8 -132°; C10-C11-S12-H23 -161° | 1.26 |
| 3 | H14-N1-C2-O3 -168°; N1-C2-C4-C5 -83°; C2-C4-C5-C6 97°; C5-C6-C7-C8 60°; C10-C11-S12-H23 -1° | 1.67 |

**NC(=O)C/C=C/c1cccc([N+](=O)[O-])c1**

| conformer | shape | relative energy (kcal/mol) |
| --- | --- | --- |
| 1 | H16-N1-C2-O3 2°; N1-C2-C4-C5 141°; C2-C4-C5-C6 -130°; C5-C6-C7-C8 -9°; C10-C11-N12-O13 179° | 0.00 |
| 2 | H16-N1-C2-O3 2°; N1-C2-C4-C5 144°; C2-C4-C5-C6 -133°; C5-C6-C7-C8 -17°; C10-C11-N12-O13 179° | 0.02 |
| 3 | H16-N1-C2-O3 1°; N1-C2-C4-C5 -146°; C2-C4-C5-C6 132°; C5-C6-C7-C8 -168°; C10-C11-N12-O13 2° | 0.50 |

**NC(=O)c1cccc(/C=C/CF)c1**

| conformer | shape | relative energy (kcal/mol) |
| --- | --- | --- |
| 1 | H14-N1-C2-O3 9°; N1-C2-C4-C5 -19°; C7-C8-C9-C10 -176°; C9-C10-C11-F12 0° | 0.00 |
| 2 | H14-N1-C2-O3 160°; N1-C2-C4-C5 -20°; C7-C8-C9-C10 8°; C9-C10-C11-F12 -123° | 0.12 |
| 3 | H14-N1-C2-O3 -9°; N1-C2-C4-C5 -158°; C7-C8-C9-C10 -167°; C9-C10-C11-F12 121° | 0.25 |
| 4 | H14-N1-C2-O3 -159°; N1-C2-C4-C5 -162°; C7-C8-C9-C10 11°; C9-C10-C11-F12 121° | 0.44 |